Electron affinities of radicals (calculated, gas phase, 298.15 K, from a machine-learned potential, ±0.5 kcal/mol):

radical	anion	electron affinity (kcal/mol)
Cn1nnc(C[NH])n1	Cn1nnc(C[NH-])n1	23.9
NCOC(=O)[C](N)S	NCOC(=O)[C-](N)S	31.3
[CH2]C(=O)NC=CCCC	[CH2-]C(=O)NC=CCCC	42.0
C=C[CH]C(=O)N(C)CF	C=C[CH-]C(=O)N(C)CF	43.2
C#CC1N[C]1C(=O)O	C#CC1N[C-]1C(=O)O	45.0
COCC=CO[CH]C=O	COCC=CO[CH-]C=O	45.6
[O]CCC1=CCC1	[O-]CCC1=CCC1	45.7
[CH2]C(=O)N=CC1CCC1	[CH2-]C(=O)N=CC1CCC1	46.8
CCCC=C[N]C(C)=O	CCCC=C[N-]C(C)=O	55.2
C#C[CH]S(=O)(=O)NCF	C#C[CH-]S(=O)(=O)NCF	57.5
NCOC(=O)C(N)[S]	NCOC(=O)C(N)[S-]	60.2
[CH2]S(=O)CS(N)(=O)=O	[CH2-]S(=O)CS(N)(=O)=O	60.7
CS(=O)[CH]S(N)(=O)=O	CS(=O)[CH-]S(N)(=O)=O	71.5
[C]#Cn1ncnc1C	[C-]#Cn1ncnc1C	80.9
[C]#CC1NC1C(=O)O	[C-]#CC1NC1C(=O)O	85.3
C#CCS(=O)(=O)[N]CF	C#CCS(=O)(=O)[N-]CF	85.9
CS(=O)CS([NH])(=O)=O	CS(=O)CS([NH-])(=O)=O	86.2
[C]#CCS(=O)(=O)NCF	[C-]#CCS(=O)(=O)NCF	87.2
C#CC1NC1C([O])=O	C#CC1NC1C(=O)[O-]	92.4